## Conformers (computed, isolated molecules, atoms numbered as in the SMILES, hydrogens last, machine-learned potential, ±0.1 kcal/mol)

### CN[C@@H]1C[C@@](C)(OC(=O)C2CCCC2)Cc2cncnc21

{"conformer": "1", "shape": "C1-N2-C3-C4 71°; C4-C5-O7-C8 171°; C5-O7-C8-O9 6°; O7-C8-C10-C11 72°", "delta_e_kcal_per_mol": 0.00}
{"conformer": "2", "shape": "C1-N2-C3-C4 70°; C4-C5-O7-C8 178°; C5-O7-C8-O9 -2°; O7-C8-C10-C11 152°", "delta_e_kcal_per_mol": 1.01}
{"conformer": "3", "shape": "C1-N2-C3-C4 -156°; C4-C5-O7-C8 58°; C5-O7-C8-O9 -2°; O7-C8-C10-C11 167°", "delta_e_kcal_per_mol": 2.92}
{"conformer": "4", "shape": "C1-N2-C3-C4 -88°; C4-C5-O7-C8 176°; C5-O7-C8-O9 -3°; O7-C8-C10-C11 157°", "delta_e_kcal_per_mol": 3.21}
{"conformer": "5", "shape": "C1-N2-C3-C4 -161°; C4-C5-O7-C8 175°; C5-O7-C8-O9 2°; O7-C8-C10-C11 83°", "delta_e_kcal_per_mol": 3.94}

### CN[C@@H]1C[C@](C)(OC(=O)C2CCCC2)Cc2cncnc21

{"conformer": "1", "shape": "C1-N2-C3-C4 -74°; C4-C5-O7-C8 -176°; C5-O7-C8-O9 3°; O7-C8-C10-C11 90°", "delta_e_kcal_per_mol": 0.00}
{"conformer": "2", "shape": "C1-N2-C3-C4 -73°; C4-C5-O7-C8 -176°; C5-O7-C8-O9 2°; O7-C8-C10-C11 106°", "delta_e_kcal_per_mol": 0.16}
{"conformer": "3", "shape": "C1-N2-C3-C4 -74°; C4-C5-O7-C8 -174°; C5-O7-C8-O9 -1°; O7-C8-C10-C11 -98°", "delta_e_kcal_per_mol": 0.22}
{"conformer": "4", "shape": "C1-N2-C3-C4 -73°; C4-C5-O7-C8 65°; C5-O7-C8-O9 0°; O7-C8-C10-C11 51°", "delta_e_kcal_per_mol": 0.52}
{"conformer": "5", "shape": "C1-N2-C3-C4 68°; C4-C5-O7-C8 -175°; C5-O7-C8-O9 2°; O7-C8-C10-C11 60°", "delta_e_kcal_per_mol": 1.05}

### CN[C@@H]1C[C@@H](C)[C@@H](O)[C@]1(C)C(C)C

{"conformer": "1", "shape": "C1-N2-C3-C4 -76°; C5-C7-O8-H26 -61°; C7-C9-C11-C12 62°", "delta_e_kcal_per_mol": 0.00}
{"conformer": "2", "shape": "C1-N2-C3-C4 -73°; C5-C7-O8-H26 -63°; C7-C9-C11-C12 -174°", "delta_e_kcal_per_mol": 1.38}
{"conformer": "3", "shape": "C1-N2-C3-C4 -163°; C5-C7-O8-H26 -64°; C7-C9-C11-C12 166°", "delta_e_kcal_per_mol": 2.47}
{"conformer": "4", "shape": "C1-N2-C3-C4 -156°; C5-C7-O8-H26 64°; C7-C9-C11-C12 -59°", "delta_e_kcal_per_mol": 2.49}
{"conformer": "5", "shape": "C1-N2-C3-C4 54°; C5-C7-O8-H26 58°; C7-C9-C11-C12 180°", "delta_e_kcal_per_mol": 2.81}